## Isomers (calculated, gas phase, 298.15 K)

### C7H11F3O2 (±2 kJ/mol)

| isomer | ΔH relative to the lowest isomer listed (kJ/mol) |
| --- | --- |
| CC(=O)O[C@H](C)CCC(F)(F)F | 0 |
| CC(=O)OCC[C@H](C)C(F)(F)F | 13 |
| COC(=O)CC(C)(C)C(F)(F)F | 20 |
| CC[C@H](C)OC(=O)CC(F)(F)F | 21 |
| COC(=O)CC[C@H](C)C(F)(F)F | 24 |
| COC(=O)CCCCC(F)(F)F | 27 |
| CC(C)CC(=O)OCC(F)(F)F | 33 |
| C[C@H]1[C@H](OC(F)(F)F)CC[C@H]1O | 63 |
| OC(O)(CC(F)(F)F)C1CCC1 | 113 |
| C=CCC[C@H](CO)OC(F)(F)F | 145 |
| OC[C@H](CC1CC1)OC(F)(F)F | 167 |
| CO[C@](O)(CC1CC1)C(F)(F)F | 186 |

### C12H12N2S (±1 kJ/mol)

| isomer | ΔH relative to the lowest isomer listed (kJ/mol) |
| --- | --- |
| N#C[C@H]1SCC[C@H]2c3ccccc3N[C@H]12 | 0 |
| N#C[C@H]1SCC[C@@H]2c3ccccc3N[C@H]12 | 2 |
| N#C[C@H]1SCC[C@H]2c3ccccc3N[C@@H]12 | 4 |
| N#C[C@H]1SCC[C@@H]2c3ccccc3N[C@@H]12 | 10 |

### C8H12BNO2 (±0.9 kJ/mol)

| isomer | ΔH relative to the lowest isomer listed (kJ/mol) |
| --- | --- |
| C#CC/C=C\N[C@H](C=C)B(O)O | 0 |
| C#CC/C=C/N[C@H](C=C)B(O)O | 10 |

### C12H14O5S (±1.2 kJ/mol)

| isomer | ΔH relative to the lowest isomer listed (kJ/mol) |
| --- | --- |
| COc1ccc(CC(=O)/C=C(\O)S(C)(=O)=O)cc1 | 0 |
| COc1ccc(CC(=O)/C=C(/O)S(C)(=O)=O)cc1 | 30 |